## Calculated geometry and vibrations of CC(C)(C)C[C@@H](CC=O)c1ccncc1, C13H19NO (isolated molecules, Å, at the energy minimum)

34
C13H19NO
H -0.5715 -0.1741 -3.0289
O -2.9457 1.4334 -1.5312
H 0.5801 -3.0513 -2.4681
H 1.0762 -0.7725 -3.2704
H 1.2585 2.5897 0.1740
C 0.3913 0.1560 2.3317
H -0.5309 1.3761 -0.7126
C -0.8443 -0.7249 -0.3860
H -4.1484 1.6664 0.0565
H 1.4433 -0.1756 4.1727
H 2.0081 -0.3895 -0.3248
H -2.4953 0.4022 1.3938
H 2.3363 -1.8200 -1.2983
H -1.1181 -2.5870 -2.3266
H -0.2792 -3.3077 -0.9477
H 0.7956 0.6505 -2.2765
H 2.9491 2.9238 1.9485
H -0.3045 -0.6538 2.5060
C 0.3213 0.9306 1.1753
C 2.2102 2.1383 2.0435
C -2.0965 1.1509 0.7015
N 2.2861 1.3935 3.1483
H 1.5378 -1.9815 0.2682
C 1.2590 1.9505 1.0474
C 0.2599 -1.2372 -1.3253
H -0.9181 -1.4034 0.4705
C -0.7449 0.7171 0.1296
H -1.7884 -0.8084 -0.9297
C 1.6125 -1.3583 -0.6246
C -3.1447 1.4303 -0.3408
H -1.9994 2.0691 1.2911
C 1.3768 0.4222 3.2726
C 0.3942 -0.3270 -2.5449
C -0.1664 -2.6286 -1.7947

Vibrational wavenumbers, cm⁻¹: 11, 49, 64, 68, 85, 138, 182, 193, 213, 242, 255, 266, 283, 294, 343, 359, 374, 385, 411, 474, 494, 558, 581, 677, 700, 707, 762, 770, 811, 832, 886, 919, 926, 939, 950, 954, 960, 981, 997, 1005, 1009, 1040, 1062, 1088, 1094, 1110, 1120, 1182, 1212, 1228, 1243, 1261, 1264, 1293, 1300, 1322, 1360, 1368, 1394, 1402, 1402, 1408, 1418, 1432, 1447, 1452, 1478, 1485, 1492, 1493, 1512, 1516, 1524, 1532, 1608, 1647, 1779, 2926, 3015, 3017, 3022, 3026, 3030, 3052, 3066, 3079, 3096, 3099, 3101, 3104, 3108, 3122, 3168, 3169, 3186, 3189
Zero-point energy: 8.037 eV
Entropy at 298.15 K (vibrations below 60 cm^-1 counted as 60): 521.4 J/(mol K)
Rotational constants (GHz): 0.745, 0.451, 0.339